Electron affinities of radicals, computed (gas phase, 298.15 K, ±2 kJ/mol)

radical,anion,electron affinity (kJ/mol)
[CH2]C(=O)Oc1cc2ccc(CC)cc2o1,[CH2-]C(=O)Oc1cc2ccc(CC)cc2o1,239.9
[CH2]S(=O)(=O)CC(O)CC(=O)O,[CH2-]S(=O)(=O)CC(O)CC(=O)O,283.0
CS(=O)(=O)[CH]C(O)CC(=O)O,CS(=O)(=O)[CH-]C(O)CC(=O)O,279.4
CS(=O)(=O)CC(O)[CH]C(=O)O,CS(=O)(=O)CC(O)[CH-]C(=O)O,258.6
CS(=O)(=O)CC(O)CC([O])=O,CS(=O)(=O)CC(O)CC(=O)[O-],417.1
C=C(C)C(C[O])CCC,C=C(C)C(C[O-])CCC,201.4